**Computed geometry and vibrations (isolated molecules, Å, at the energy minimum)**

**O=C(OC1CCCCC1)[C@]12CCCN[C@@H]1CCN2, C14H24N2O2**

Vibrational wavenumbers, cm⁻¹: 18, 36, 71, 74, 104, 135, 159, 177, 203, 229, 240, 278, 330, 340, 348, 364, 425, 436, 439, 453, 468, 494, 514, 575, 606, 622, 647, 781, 799, 802, 822, 836, 850, 855, 868, 871, 908, 913, 917, 922, 937, 946, 953, 987, 1001, 1046, 1049, 1066, 1069, 1073, 1077, 1095, 1121, 1131, 1148, 1169, 1182, 1186, 1200, 1203, 1225, 1238, 1252, 1260, 1280, 1282, 1287, 1292, 1296, 1330, 1341, 1351, 1352, 1363, 1367, 1372, 1378, 1386, 1387, 1389, 1402, 1403, 1413, 1444, 1486, 1489, 1492, 1493, 1496, 1501, 1503, 1504, 1507, 1514, 1536, 1762, 3000, 3019, 3021, 3022, 3024, 3026, 3027, 3031, 3034, 3041, 3064, 3078, 3081, 3081, 3083, 3087, 3092, 3092, 3093, 3096, 3099, 3133, 3516, 3542
Zero-point energy: 10.311 eV
Entropy at 298.15 K (vibrations below 60 cm^-1 counted as 60): 533.2 J/(mol K)
Rotational constants (GHz): 0.854, 0.247, 0.225

42
C14H24N2O2
O -0.5228 -0.6629 1.2900
C 0.2227 -0.0289 0.5804
O 0.1060 0.0156 -0.7580
C -0.9958 -0.7167 -1.3389
C -0.6132 -1.0183 -2.7724
C -1.7521 -1.7488 -3.4794
C -3.0488 -0.9487 -3.4064
C -3.4111 -0.6271 -1.9603
C -2.2696 0.1036 -1.2574
C 1.3960 0.8478 1.0301
C 2.7026 0.2242 0.5623
C 2.8963 -1.0990 1.3132
C 2.7980 -0.9206 2.8351
N 1.5929 -0.2268 3.2983
C 1.4498 1.0029 2.5531
C 0.2521 1.8975 2.8528
C 0.0929 2.7201 1.5513
N 1.1641 2.2331 0.6473
H -1.1194 -1.6421 -0.7737
H 0.3024 -1.6103 -2.7897
H -0.4031 -0.0748 -3.2833
H -1.9036 -2.7232 -3.0060
H -1.4791 -1.9414 -4.5171
H -2.9257 -0.0143 -3.9621
H -3.8587 -1.4995 -3.8859
H -3.6237 -1.5573 -1.4255
H -4.3184 -0.0244 -1.9175
H -2.0890 1.0664 -1.7448
H -2.5146 0.2951 -0.2129
H 3.5024 0.9260 0.8087
H 2.7100 0.0695 -0.5170
H 3.8663 -1.5311 1.0618
H 2.1380 -1.8178 0.9885
H 3.6587 -0.3395 3.1782
H 2.8479 -1.8909 3.3278
H 0.7793 -0.8051 3.1225
H 2.3597 1.5858 2.7272
H -0.6314 1.2906 3.0401
H 0.4263 2.5251 3.7231
H -0.9036 2.5636 1.1252
H 0.2200 3.7878 1.7165
H 0.8993 2.3149 -0.3253

**O=S(=O)(Nc1ccccc1)c1cc(F)ncn1, C10H8FN3O2S**

Vibrational wavenumbers, cm⁻¹: 21, 29, 48, 109, 125, 151, 204, 226, 273, 278, 321, 363, 382, 416, 462, 485, 497, 544, 554, 564, 617, 625, 655, 683, 709, 766, 770, 782, 844, 849, 900, 914, 929, 948, 987, 993, 1005, 1008, 1020, 1050, 1102, 1109, 1174, 1196, 1211, 1233, 1248, 1281, 1304, 1334, 1349, 1393, 1397, 1450, 1490, 1508, 1533, 1615, 1621, 1643, 1651, 3181, 3191, 3201, 3209, 3212, 3225, 3245, 3559
Zero-point energy: 4.834 eV
Entropy at 298.15 K (vibrations below 60 cm^-1 counted as 60): 491.5 J/(mol K)
Rotational constants (GHz): 0.573, 0.364, 0.289

25
C10H8FN3O2S
O -3.4331 0.9386 0.0956
S -2.3096 0.0864 -0.0756
O -2.4347 -1.2531 -0.5389
N -1.5151 0.0847 1.3528
C -0.2338 -0.5380 1.4554
C -0.1122 -1.9149 1.2961
C 1.1419 -2.5028 1.4090
C 2.2621 -1.7313 1.7006
C 2.1285 -0.3584 1.8734
C 0.8831 0.2433 1.7386
C -1.1697 0.8914 -1.1914
C -0.8128 0.2879 -2.3776
C 0.0817 1.0333 -3.1385
F 0.4932 0.5443 -4.2948
N 0.5627 2.1983 -2.7922
C 0.1401 2.6677 -1.6117
N -0.7047 2.0734 -0.7806
H -1.5622 1.0091 1.7622
H -0.9900 -2.5060 1.0850
H 1.2396 -3.5712 1.2804
H 3.2320 -2.1972 1.7956
H 2.9931 0.2487 2.1005
H 0.7739 1.3146 1.8443
H -1.1872 -0.6769 -2.6786
H 0.5330 3.6279 -1.3096

**NC(=O)CC[SiH3], C3H9NOSi**

Vibrational wavenumbers, cm⁻¹: 36, 109, 183, 194, 245, 287, 435, 506, 554, 613, 628, 663, 721, 792, 873, 941, 954, 971, 998, 1049, 1093, 1159, 1207, 1301, 1318, 1429, 1461, 1477, 1630, 1760, 2204, 2248, 2285, 3030, 3043, 3073, 3095, 3611, 3751
Zero-point energy: 3.219 eV
Entropy at 298.15 K (vibrations below 60 cm^-1 counted as 60): 365.8 J/(mol K)
Rotational constants (GHz): 6.068, 1.717, 1.422

15
C3H9NOSi
N 0.3969 2.5243 0.3853
C -0.0210 1.2341 0.3683
O -0.9333 0.8383 1.0720
C 0.7246 0.3078 -0.5655
C -0.1070 -0.9197 -0.9235
Si -0.7559 -1.9053 0.5497
H 1.1883 2.8239 -0.1494
H -0.0030 3.1463 1.0634
H 1.6379 0.0061 -0.0451
H 1.0378 0.8573 -1.4555
H 0.5009 -1.5908 -1.5321
H -0.9548 -0.6212 -1.5435
H -2.1525 -1.6194 0.9067
H 0.1403 -1.7458 1.7121
H -0.6992 -3.3359 0.1571

**FC(F)(F)O[C@H]1CNCC[C@H]2CCNC[C@H]21, C10H17F3N2O**

Vibrational wavenumbers, cm⁻¹: 37, 48, 74, 112, 134, 176, 198, 212, 268, 286, 341, 363, 381, 408, 417, 443, 448, 486, 512, 552, 568, 624, 648, 664, 718, 756, 790, 818, 842, 873, 891, 906, 944, 968, 988, 996, 1009, 1028, 1040, 1084, 1092, 1100, 1119, 1142, 1170, 1181, 1189, 1204, 1213, 1237, 1254, 1266, 1279, 1303, 1306, 1318, 1325, 1334, 1344, 1362, 1371, 1375, 1395, 1401, 1421, 1429, 1435, 1443, 1480, 1485, 1492, 1496, 1503, 1506, 1512, 1514, 2918, 2922, 2930, 2940, 2987, 3029, 3035, 3040, 3057, 3068, 3083, 3086, 3088, 3100, 3111, 3542, 3560
Zero-point energy: 7.659 eV
Entropy at 298.15 K (vibrations below 60 cm^-1 counted as 60): 489.0 J/(mol K)
Rotational constants (GHz): 0.636, 0.527, 0.372

33
C10H17F3N2O
F -0.0774 0.3106 3.3768
C 0.4234 1.2563 2.5732
F -0.2761 2.3737 2.8410
F 1.6815 1.4706 2.9227
O 0.3976 0.9231 1.2854
C -0.8970 0.6195 0.7243
C -1.5042 1.8545 0.0632
N -0.6498 2.4789 -0.9244
C -0.3154 1.6713 -2.0929
C 0.8317 0.7126 -1.7899
C 0.4526 -0.6234 -1.1416
C 1.6794 -1.2277 -0.4522
C 1.3538 -2.5259 0.2639
N 0.2693 -2.2797 1.2048
C -0.9423 -1.9215 0.4891
C -0.7853 -0.5774 -0.2234
H -1.5655 0.3352 1.5398
H -1.7125 2.5954 0.8334
H -2.4715 1.5229 -0.3484
H -1.0723 3.3477 -1.2154
H -1.1845 1.1256 -2.4923
H 0.0071 2.3633 -2.8700
H 1.5210 1.2488 -1.1357
H 1.3714 0.4937 -2.7139
H 0.1657 -1.3152 -1.9431
H 2.0720 -0.5171 0.2732
H 2.4541 -1.4017 -1.2031
H 1.0812 -3.2962 -0.4766
H 2.2237 -2.8844 0.8128
H 0.1030 -3.0999 1.7706
H -1.2013 -2.6751 -0.2737
H -1.7725 -1.8721 1.1954
H -1.6609 -0.4862 -0.8732

**C#CC[C@H](/C=C/C(C)C)OC=C, C11H16O**

Vibrational wavenumbers, cm⁻¹: 26, 49, 62, 91, 110, 119, 141, 194, 229, 236, 262, 266, 328, 336, 360, 397, 450, 452, 534, 543, 636, 641, 655, 709, 833, 840, 859, 897, 933, 938, 968, 974, 990, 994, 1000, 1022, 1080, 1136, 1144, 1166, 1205, 1233, 1238, 1276, 1305, 1322, 1346, 1349, 1356, 1376, 1400, 1407, 1419, 1448, 1482, 1494, 1496, 1508, 1517, 1679, 1728, 2179, 3028, 3029, 3037, 3038, 3055, 3100, 3103, 3104, 3109, 3117, 3118, 3141, 3182, 3204, 3279, 3465
Zero-point energy: 6.538 eV
Entropy at 298.15 K (vibrations below 60 cm^-1 counted as 60): 497.4 J/(mol K)
Rotational constants (GHz): 0.928, 0.670, 0.418

28
C11H16O
C -1.3440 1.9405 -2.8867
C -1.4818 0.7755 -2.6111
C -1.6549 -0.6268 -2.2471
C -1.3691 -0.8771 -0.7650
C 0.0664 -0.6327 -0.4230
C 0.4921 0.4079 0.2887
C 1.9245 0.7148 0.5986
C 2.1613 0.6631 2.1067
C 2.3059 2.0848 0.0419
O -1.7265 -2.2446 -0.5663
C -1.9111 -2.6626 0.7106
C -1.7962 -1.9608 1.8385
H -1.2223 2.9631 -3.1429
H -0.9904 -1.2539 -2.8434
H -2.6770 -0.9420 -2.4570
H -2.0191 -0.2380 -0.1607
H 0.7738 -1.3478 -0.8327
H -0.2411 1.1078 0.6867
H 2.5456 -0.0456 0.1185
H 1.9179 -0.3191 2.5094
H 3.2017 0.8866 2.3425
H 1.5372 1.4012 2.6143
H 2.1623 2.1252 -1.0369
H 3.3481 2.3145 0.2634
H 1.6876 2.8626 0.4938
H -2.1948 -3.7052 0.7178
H -1.4901 -0.9287 1.8721
H -2.0060 -2.4630 2.7693

**C#CC[C@H](/C=C\C(C)C)OC=C, C11H16O**

Vibrational wavenumbers, cm⁻¹: 18, 58, 83, 96, 111, 146, 153, 193, 226, 244, 259, 310, 333, 342, 366, 394, 440, 480, 556, 622, 642, 648, 658, 709, 778, 825, 830, 888, 932, 937, 954, 974, 990, 1000, 1006, 1019, 1062, 1122, 1134, 1166, 1198, 1227, 1237, 1285, 1308, 1326, 1339, 1354, 1368, 1379, 1399, 1418, 1445, 1449, 1482, 1495, 1495, 1509, 1518, 1679, 1716, 2179, 3029, 3031, 3047, 3053, 3067, 3100, 3102, 3106, 3116, 3122, 3128, 3153, 3184, 3206, 3280, 3462
Zero-point energy: 6.552 eV
Entropy at 298.15 K (vibrations below 60 cm^-1 counted as 60): 488.7 J/(mol K)
Rotational constants (GHz): 0.958, 0.785, 0.481

28
C11H16O
C 0.5429 1.2163 -3.2422
C -0.4182 0.6731 -2.7587
C -1.5898 0.0423 -2.1597
C -1.4354 -0.1562 -0.6508
C -0.4252 -1.2151 -0.3279
C 0.7955 -1.0440 0.1824
C 1.4622 0.2363 0.5889
C 2.7108 0.4648 -0.2622
C 1.8378 0.1823 2.0694
O -2.7344 -0.5643 -0.2181
C -3.0048 -0.4719 1.1072
C -2.2117 -0.0320 2.0841
H 1.3863 1.6897 -3.6795
H -2.4695 0.6625 -2.3325
H -1.7748 -0.9260 -2.6270
H -1.1879 0.8012 -0.1890
H -0.7571 -2.2192 -0.5714
H 1.4026 -1.9337 0.3288
H 0.7811 1.0740 0.4262
H 2.4560 0.5234 -1.3186
H 3.4161 -0.3569 -0.1249
H 3.2105 1.3887 0.0299
H 0.9633 0.0374 2.7025
H 2.5237 -0.6464 2.2539
H 2.3352 1.1033 2.3735
H -4.0130 -0.8089 1.3009
H -2.6061 -0.0114 3.0872
H -1.1960 0.2907 1.9278